Enthalpies of isomers of C3H4Cl2O3, computed (gas phase, 298.15 K, ±1.5 kJ/mol)

| isomer | enthalpy above the lowest of these (kJ/mol) |
| --- | --- |
| O=C(OCCl)OCCl | 0.0 |
| O=C(OCCl)[C@@H](O)Cl | 6.9 |